Geometry and vibrations (computed, isolated molecules, Å, at the energy minimum)

O=C(O)C(Cc1ccc([N+](=O)[O-])cc1)C(=O)O, C10H9NO6

26
O=C(O)C(Cc1ccc([N+](=O)[O-])cc1)C(=O)O
C 0.863 0.045 0.166
O -2.032 -2.075 1.192
C 0.749 1.322 -0.386
O 0.657 -0.438 -4.726
C 0.800 -0.903 -2.061
H 0.740 2.186 0.265
C -0.477 -0.478 2.249
H 0.567 2.480 -2.203
C -0.874 -1.896 1.816
H 1.572 -0.957 1.925
C 0.892 -1.063 -0.685
C 0.655 1.501 -1.759
H -1.766 2.435 2.237
H 0.985 -2.056 -0.267
H 0.822 -1.747 -2.732
C 0.911 -0.135 1.659
H -2.472 -1.210 1.081
H -0.368 -0.518 3.335
O -0.126 -2.808 2.046
O -2.512 0.497 1.346
C 0.680 0.380 -2.572
O 0.425 1.697 -4.445
O -1.079 1.791 2.457
C -1.472 0.617 1.954
N 0.580 0.560 -4.026
H 1.277 0.773 2.135

Vibrational wavenumbers, cm⁻¹: 24, 31, 46, 55, 76, 89, 119, 166, 245, 271, 282, 339, 380, 399, 414, 418, 421, 520, 531, 610, 624, 630, 642, 665, 708, 718, 757, 786, 787, 827, 857, 869, 874, 882, 931, 988, 1005, 1020, 1036, 1038, 1124, 1134, 1179, 1201, 1209, 1213, 1238, 1283, 1311, 1338, 1347, 1366, 1386, 1428, 1452, 1462, 1495, 1536, 1586, 1651, 1655, 1777, 1834, 3068, 3083, 3138, 3186, 3193, 3234, 3236, 3505, 3754
Zero-point energy: 119.6 kcal/mol
Entropy at 298.15 K (vibrations below 60 cm^-1 counted as 60): 517.1 J/(mol K)
Rotational constants (GHz): 0.846, 0.276, 0.247

O=N[C@@H](CC(=O)O)c1ccc([N+](=O)[O-])cc1, C9H8N2O5

24
O=N[C@@H](CC(=O)O)c1ccc([N+](=O)[O-])cc1
H 0.863 -0.532 1.641
H -1.084 1.566 -1.547
H 0.868 0.370 -2.011
C -1.871 1.425 1.721
N 2.350 0.461 -0.585
H -0.824 0.349 3.241
O 2.242 -1.409 -3.200
N -2.866 1.941 2.671
O -2.763 1.598 3.839
H -2.769 2.439 0.069
C 0.067 0.110 1.287
C 1.001 -1.599 -1.148
C 1.897 -2.075 -2.260
O -3.736 2.679 2.233
O 2.241 -3.364 -2.103
C -1.972 1.786 0.388
C -0.010 0.448 -0.065
C -0.865 0.596 2.192
H 1.297 -2.079 -0.217
C 1.011 -0.089 -1.031
H -0.012 -1.932 -1.378
H 2.790 -3.596 -2.863
O 3.175 -0.387 -0.370
C -1.028 1.292 -0.503

Vibrational wavenumbers, cm⁻¹: 23, 42, 47, 56, 58, 95, 133, 183, 189, 236, 298, 332, 348, 417, 437, 457, 514, 527, 539, 612, 630, 651, 691, 702, 710, 765, 810, 841, 852, 872, 877, 923, 978, 988, 997, 1036, 1108, 1122, 1134, 1170, 1198, 1201, 1208, 1268, 1298, 1330, 1344, 1357, 1386, 1432, 1450, 1453, 1536, 1588, 1597, 1652, 1657, 1818, 3068, 3080, 3130, 3186, 3193, 3236, 3236, 3769
Zero-point energy: 107.3 kcal/mol
Entropy at 298.15 K (vibrations below 60 cm^-1 counted as 60): 512.5 J/(mol K)
Rotational constants (GHz): 1.578, 0.212, 0.208

C#CC/C=C/C(=C)c1ccc(C#N)cc1, C14H11N

26
C#CC/C=C/C(=C)c1ccc(C#N)cc1
C -3.417 -2.918 1.516
H -1.078 0.922 0.833
C 1.470 -0.001 0.907
C -1.073 2.074 -0.969
H 3.100 -0.208 2.234
H 2.600 0.939 -1.350
H -2.098 2.397 -0.867
H 1.270 -1.732 2.193
H -0.635 -1.398 -0.179
C 1.575 1.266 -1.243
C -0.188 -1.850 0.698
H 3.099 1.320 1.190
C -0.914 3.349 -3.056
C 2.624 0.391 1.471
C -0.497 1.246 -0.018
H -0.304 -3.482 2.074
C 1.007 2.090 -2.204
C 0.835 -1.255 1.320
H -0.600 -3.925 0.400
C -2.229 -3.041 1.361
N -1.395 4.039 -3.853
C 0.835 0.838 -0.139
C -0.320 2.497 -2.067
H -4.464 -2.818 1.658
H 1.581 2.415 -3.060
C -0.784 -3.153 1.152

Vibrational wavenumbers, cm⁻¹: 31, 46, 47, 74, 123, 144, 168, 203, 219, 258, 296, 319, 331, 410, 418, 458, 510, 542, 553, 604, 621, 647, 654, 658, 667, 709, 760, 807, 840, 859, 866, 918, 924, 953, 980, 994, 998, 1004, 1040, 1096, 1126, 1140, 1200, 1216, 1221, 1294, 1300, 1330, 1334, 1345, 1372, 1431, 1448, 1473, 1546, 1599, 1646, 1659, 1702, 2177, 2280, 3036, 3086, 3144, 3150, 3172, 3193, 3194, 3210, 3212, 3244, 3463
Zero-point energy: 126.8 kcal/mol
Entropy at 298.15 K (vibrations below 60 cm^-1 counted as 60): 498.5 J/(mol K)
Rotational constants (GHz): 0.895, 0.318, 0.248